Bond lengths and angles of CC(=O)CC(=O)C[C@@H](O)S(C)(=O)=O (calculated, isolated molecules, atoms numbered as in the SMILES, hydrogens last)

bond: length (Å)
C1-C2: 1.503
C2=O3: 1.211
C2-C4: 1.517
C4-C5: 1.504
C5=O6: 1.216
C5-C7: 1.517
C7-C8: 1.528
C8-O9: 1.390
C8-S10: 1.817
S10-C11: 1.762
S10=O12: 1.441
S10=O13: 1.437

angle: value (degrees)
C1-C2-O3: 122.6
C1-C2-C4: 115.9
O3-C2-C4: 121.5
C2-C4-C5: 112.3
C4-C5-O6: 121.1
C4-C5-C7: 118.5
O6-C5-C7: 120.3
C5-C7-C8: 112.1
C7-C8-O9: 114.8
C7-C8-S10: 106.6
O9-C8-S10: 110.7
C8-S10-C11: 103.9
C8-S10-O12: 107.4
C8-S10-O13: 107.5